**Calculated electron affinities of radicals (gas phase, 298.15 K, from a machine-learned potential, ±0.5 kcal/mol)**

radical	anion	electron affinity (kcal/mol)
C=C[C](N)C(=O)OCN	C=C[C-](N)C(=O)OCN	31.4
C=CC([NH])C(=O)OCN	C=CC([NH-])C(=O)OCN	32.3
O=C[CH]OCS	O=C[CH-]OCS	40.7
CN(C)c1ccc2ccc([NH])nc2c1	CN(C)c1ccc2ccc([NH-])nc2c1	52.2
O=CCOC[S]	O=CCOC[S-]	59.5
C=Cc1ccc2c(c1)[N]C=C2Br	C=Cc1ccc2c(Br)c[n-]c2c1	63.7
C#CCN(C)C(=O)[CH]C=O	C#CCN(C)C(=O)[CH-]C=O	64.2
ClC1=Nc2ccc(-c3ccccc3)cc2[N]1	Clc1nc2ccc(-c3ccccc3)cc2[n-]1	80.4
[C]#CCN(C)C(=O)CC=O	[C-]#CCN(C)C(=O)CC=O	83.6